Isomers (computed, gas phase, 298.15 K, ±0.2 kcal/mol)

**C10H13N**

isomer,ΔH relative to the lowest isomer listed (kcal/mol)
Cc1cccc(/C=C\CN)c1,2.0
Cc1cccc(/C=C/CN)c1,0.0

**C12H25F2NSSi**

isomer,ΔH relative to the lowest isomer listed (kcal/mol)
CN(C)[C@H]1CCSC[C@@H]([Si](C)(C)C)[C@H]1C(F)F,1.9
CN(C)[C@H]1CCSC[C@H]([Si](C)(C)C)[C@H]1C(F)F,0.0
CN(C)[C@H]1CCSC[C@H]([Si](C)(C)C)[C@@H]1C(F)F,1.8
CN(C)[C@H]1CCSC[C@@H]([Si](C)(C)C)[C@@H]1C(F)F,0.8

**C7H8ClF3O2**

isomer,ΔH relative to the lowest isomer listed (kcal/mol)
O=C1[C@H](CCl)CC[C@H]1OC(F)(F)F,0.0
O=C1[C@H](CCl)CC[C@@H]1OC(F)(F)F,0.9

**C9H15F**

isomer,ΔH relative to the lowest isomer listed (kcal/mol)
CC(C)/C=C/[C@H]1C[C@@H]1CF,0.0
CC(C)/C=C/[C@H]1C[C@H]1CF,1.6
CC(C)/C=C\[C@H]1C[C@H]1CF,2.1
CC(C)/C=C\[C@H]1C[C@@H]1CF,1.9